Bond lengths and angles, calculated (isolated molecules, atoms numbered as in the SMILES, hydrogens last)

COC(=O)C[SiH2]SC

bond,length (Å)
C1-O2,1.432
O2-C3,1.343
C3=O4,1.206
C3-C5,1.493
C5-Si6,1.888
Si6-S7,2.112
S7-C8,1.824

angle,value (degrees)
C1-O2-C3,114.4
O2-C3-O4,123.5
O2-C3-C5,111.3
O4-C3-C5,125.2
C3-C5-Si6,111.3
C5-Si6-S7,111.5
Si6-S7-C8,99.2

C#C[C@@H](C[C@@H]1CO1)OC(C)=O

bond,length (Å)
C1#C2,1.204
C2-C3,1.462
C3-C4,1.530
C4-C5,1.500
C5-C6,1.461
C6-O7,1.430
C3-O8,1.437
O8-C9,1.351
C9-C10,1.495
C9=O11,1.204
O7-C5,1.433

angle,value (degrees)
C1-C2-C3,177.7
C2-C3-C4,111.9
C2-C3-O8,106.6
C4-C3-O8,110.3
C3-C4-C5,112.3
C4-C5-C6,120.7
C4-C5-O7,115.6
C6-C5-O7,59.2
C5-C6-O7,59.4
C6-O7-C5,61.4
C3-O8-C9,115.1
O8-C9-C10,110.5
O8-C9-O11,123.3
C10-C9-O11,126.2

C#C[C@@H](C[C@H]1CO1)OC(C)=O

bond,length (Å)
C1#C2,1.204
C2-C3,1.461
C3-C4,1.526
C4-C5,1.501
C5-C6,1.460
C6-O7,1.430
C3-O8,1.437
O8-C9,1.353
C9-C10,1.495
C9=O11,1.203
O7-C5,1.433

angle,value (degrees)
C1-C2-C3,178.0
C2-C3-C4,111.5
C2-C3-O8,107.8
C4-C3-O8,109.3
C3-C4-C5,112.6
C4-C5-C6,120.9
C4-C5-O7,116.0
C6-C5-O7,59.2
C5-C6-O7,59.4
C6-O7-C5,61.3
C3-O8-C9,115.8
O8-C9-C10,110.4
O8-C9-O11,123.7
C10-C9-O11,125.8

CC(=O)C[SiH2]OCc1ccncc1

bond,length (Å)
C1-C2,1.503
C2=O3,1.215
C2-C4,1.513
C4-Si5,1.876
Si5-O6,1.641
O6-C7,1.415
C7-C8,1.506
C8:C9,1.391
C9:C10,1.389
C10:N11,1.336
N11:C12,1.336
C12:C13,1.390
C13:C8,1.390

angle,value (degrees)
C1-C2-O3,121.9
C1-C2-C4,117.2
O3-C2-C4,120.8
C2-C4-Si5,113.3
C4-Si5-O6,112.3
Si5-O6-C7,123.9
O6-C7-C8,111.8
C7-C8-C9,120.8
C7-C8-C13,121.6
C9-C8-C13,117.6
C8-C9-C10,119.1
C9-C10-N11,123.8
C10-N11-C12,116.6
N11-C12-C13,124.0

C(=N/[C@@H]1CCCCN1)/Oc1nncnc1CC1CCCCC1

bond,length (Å)
C1=N2,1.255
N2-C3,1.452
C3-C4,1.525
C4-C5,1.526
C5-C6,1.525
C6-C7,1.521
C7-N8,1.457
C1-O9,1.388
O9-C10,1.357
C10:N11,1.306
N11:N12,1.346
N12:C13,1.317
C13:N14,1.349
N14:C15,1.315
C15-C16,1.492
C16-C17,1.535
C17-C18,1.526
C18-C19,1.525
C19-C20,1.525
C20-C21,1.525
C21-C22,1.525
N8-C3,1.452
C15:C10,1.418
C22-C17,1.527

angle,value (degrees)
N2-C1-O9,121.3
C1-N2-C3,119.1
N2-C3-C4,111.6
N2-C3-N8,107.7
C4-C3-N8,108.4
C3-C4-C5,110.0
C4-C5-C6,110.9
C5-C6-C7,110.2
C6-C7-N8,109.1
C7-N8-C3,111.3
C1-O9-C10,120.2
O9-C10-N11,120.8
O9-C10-C15,115.6
N11-C10-C15,123.6